Effects of one substituent, computed (isolated molecules, 298.15 K, ±0.6 kcal/mol):

Bond dissociation enthalpy:

substituent,molecule,product,bond dissociation enthalpy (kcal/mol)
tert-butyl,CC(C)(C)c1cccc2ccc(F)cc12,CC(C)(C)c1cccc2[c]cc(F)cc12 + [H],113.2
isopropyl,CC(C)c1cccc2ccc(F)cc12,CC(C)c1cccc2[c]cc(F)cc12 + [H],113.3
ethyl,CCc1cccc2ccc(F)cc12,CCc1cccc2[c]cc(F)cc12 + [H],113.3
aminomethyl,NCc1cccc2ccc(F)cc12,NCc1cccc2[c]cc(F)cc12 + [H],113.3
cyclopropyl,Fc1ccc2cccc(C3CC3)c2c1,Fc1c[c]c2cccc(C3CC3)c2c1 + [H],113.3
methyl,Cc1cccc2ccc(F)cc12,Cc1cccc2[c]cc(F)cc12 + [H],113.3
benzyl,Fc1ccc2cccc(Cc3ccccc3)c2c1,Fc1c[c]c2cccc(Cc3ccccc3)c2c1 + [H],113.3
dimethylamino,CN(C)c1cccc2ccc(F)cc12,CN(C)c1cccc2[c]cc(F)cc12 + [H],113.4
phenyl,Fc1ccc2cccc(-c3ccccc3)c2c1,Fc1c[c]c2cccc(-c3ccccc3)c2c1 + [H],113.4
amino,Nc1cccc2ccc(F)cc12,Nc1cccc2[c]cc(F)cc12 + [H],113.4
hydroxymethyl,OCc1cccc2ccc(F)cc12,OCc1cccc2[c]cc(F)cc12 + [H],113.4
vinyl,C=Cc1cccc2ccc(F)cc12,C=Cc1cccc2[c]cc(F)cc12 + [H],113.4
methylthio,CSc1cccc2ccc(F)cc12,CSc1cccc2[c]cc(F)cc12 + [H],113.4
acetyl,CC(=O)c1cccc2ccc(F)cc12,CC(=O)c1cccc2[c]cc(F)cc12 + [H],113.4
H,Fc1ccc2ccccc2c1,Fc1c[c]c2ccccc2c1 + [H],113.5
mercapto,Fc1ccc2cccc(S)c2c1,Fc1c[c]c2cccc(S)c2c1 + [H],113.5
carbamoyl,NC(=O)c1cccc2ccc(F)cc12,NC(=O)c1cccc2[c]cc(F)cc12 + [H],113.5
methoxy,COc1cccc2ccc(F)cc12,COc1cccc2[c]cc(F)cc12 + [H],113.5
acetamido,CC(=O)Nc1cccc2ccc(F)cc12,CC(=O)Nc1cccc2[c]cc(F)cc12 + [H],113.5
methoxycarbonyl,COC(=O)c1cccc2ccc(F)cc12,COC(=O)c1cccc2[c]cc(F)cc12 + [H],113.5
formyl,O=Cc1cccc2ccc(F)cc12,O=Cc1cccc2[c]cc(F)cc12 + [H],113.5
hydroxy,Oc1cccc2ccc(F)cc12,Oc1cccc2[c]cc(F)cc12 + [H],113.6
carboxy,O=C(O)c1cccc2ccc(F)cc12,O=C(O)c1cccc2[c]cc(F)cc12 + [H],113.6
ethynyl,C#Cc1cccc2ccc(F)cc12,C#Cc1cccc2[c]cc(F)cc12 + [H],113.6
bromo,Fc1ccc2cccc(Br)c2c1,Fc1c[c]c2cccc(Br)c2c1 + [H],113.6
methylsulfonyl,CS(=O)(=O)c1cccc2ccc(F)cc12,CS(=O)(=O)c1cccc2[c]cc(F)cc12 + [H],113.6
acetoxy,CC(=O)Oc1cccc2ccc(F)cc12,CC(=O)Oc1cccc2[c]cc(F)cc12 + [H],113.6
chloro,Fc1ccc2cccc(Cl)c2c1,Fc1c[c]c2cccc(Cl)c2c1 + [H],113.7
trifluoromethyl,Fc1ccc2cccc(C(F)(F)F)c2c1,Fc1c[c]c2cccc(C(F)(F)F)c2c1 + [H],113.7
fluoro,Fc1ccc2cccc(F)c2c1,Fc1c[c]c2cccc(F)c2c1 + [H],113.7
nitro,O=[N+]([O-])c1cccc2ccc(F)cc12,O=[N+]([O-])c1cccc2[c]cc(F)cc12 + [H],113.9
cyano,N#Cc1cccc2ccc(F)cc12,N#Cc1cccc2[c]cc(F)cc12 + [H],113.9

Proton affinity:

substituent,molecule,product,proton affinity (kcal/mol)
cyano,CCC1CCN(C#N)C1,CCC1CC[NH+](C#N)C1,195.3
nitro,CCC1CCN([N+](=O)[O-])C1,CCC1CC[NH+]([N+](=O)[O-])C1,198.3
trifluoromethyl,CCC1CCN(C(F)(F)F)C1,CCC1CC[NH+](C(F)(F)F)C1,208.4
fluoro,CCC1CCN(F)C1,CCC1CC[NH+](F)C1,210.6
ethynyl,C#CN1CCC(CC)C1,C#C[NH+]1CCC(CC)C1,212.8
chloro,CCC1CCN(Cl)C1,CCC1CC[NH+](Cl)C1,213.9
bromo,CCC1CCN(Br)C1,CCC1CC[NH+](Br)C1,216.8
mercapto,CCC1CCN(S)C1,CCC1CC[NH+](S)C1,217.7
hydroxy,CCC1CCN(O)C1,CCC1CC[NH+](O)C1,219.6
vinyl,C=CN1CCC(CC)C1,C=C[NH+]1CCC(CC)C1,223.6
methylthio,CCC1CCN(SC)C1,CCC1CC[NH+](SC)C1,223.9
methoxy,CCC1CCN(OC)C1,CCC1CC[NH+](OC)C1,224.0
acetoxy,CCC1CCN(OC(C)=O)C1,CCC1CC[NH+](OC(C)=O)C1,225.8
amino,CCC1CCN(N)C1,CCC1CC[NH+](N)C1,226.5
acetamido,CCC1CCN(NC(C)=O)C1,CCC1CC[NH+](NC(C)=O)C1,226.6
phenyl,CCC1CCN(c2ccccc2)C1,CCC1CC[NH+](c2ccccc2)C1,226.8
H,CCC1CCNC1,CCC1CC[NH2+]C1,228.9
hydroxymethyl,CCC1CCN(CO)C1,CCC1CC[NH+](CO)C1,229.2
methyl,CCC1CCN(C)C1,CCC1CC[NH+](C)C1,231.5
cyclopropyl,CCC1CCN(C2CC2)C1,CCC1CC[NH+](C2CC2)C1,231.5
dimethylamino,CCC1CCN(N(C)C)C1,CCC1CC[NH+](N(C)C)C1,232.6
ethyl,CCC1CCN(CC)C1,CCC1CC[NH+](CC)C1,234.1
aminomethyl,CCC1CCN(CN)C1,CCC1CC[NH+](CN)C1,235.0
benzyl,CCC1CCN(Cc2ccccc2)C1,CCC1CC[NH+](Cc2ccccc2)C1,235.1
isopropyl,CCC1CCN(C(C)C)C1,CCC1CC[NH+](C(C)C)C1,236.1
tert-butyl,CCC1CCN(C(C)(C)C)C1,CCC1CC[NH+](C(C)(C)C)C1,238.5

substituent,molecule,product,proton affinity (kcal/mol)
nitro,N#CC(NC(=O)c1ccccc1)[N+](=O)[O-],N#CC(NC(=[OH+])c1ccccc1)[N+](=O)[O-],196.2
cyano,N#CC(C#N)NC(=O)c1ccccc1,N#CC(C#N)NC(=[OH+])c1ccccc1,197.6
fluoro,N#CC(F)NC(=O)c1ccccc1,N#CC(F)NC(=[OH+])c1ccccc1,199.2
trifluoromethyl,N#CC(NC(=O)c1ccccc1)C(F)(F)F,N#CC(NC(=[OH+])c1ccccc1)C(F)(F)F,200.8
chloro,N#CC(Cl)NC(=O)c1ccccc1,N#CC(Cl)NC(=[OH+])c1ccccc1,201.0
bromo,N#CC(Br)NC(=O)c1ccccc1,N#CC(Br)NC(=[OH+])c1ccccc1,201.2
hydroxy,N#CC(O)NC(=O)c1ccccc1,N#CC(O)NC(=[OH+])c1ccccc1,202.9
mercapto,N#CC(S)NC(=O)c1ccccc1,N#CC(S)NC(=[OH+])c1ccccc1,204.7
formyl,N#CC(C=O)NC(=O)c1ccccc1,N#CC(C=O)NC(=[OH+])c1ccccc1,204.9
ethynyl,C#CC(C#N)NC(=O)c1ccccc1,C#CC(C#N)NC(=[OH+])c1ccccc1,206.7
H,N#CCNC(=O)c1ccccc1,N#CCNC(=[OH+])c1ccccc1,207.0
methoxy,COC(C#N)NC(=O)c1ccccc1,COC(C#N)NC(=[OH+])c1ccccc1,207.2
methylsulfonyl,CS(=O)(=O)C(C#N)NC(=O)c1ccccc1,CS(=O)(=O)C(C#N)NC(=[OH+])c1ccccc1,207.3
methylthio,CSC(C#N)NC(=O)c1ccccc1,CSC(C#N)NC(=[OH+])c1ccccc1,207.8
carboxy,N#CC(NC(=O)c1ccccc1)C(=O)O,N#CC(NC(=[OH+])c1ccccc1)C(=O)O,208.2
methyl,CC(C#N)NC(=O)c1ccccc1,CC(C#N)NC(=[OH+])c1ccccc1,208.9
vinyl,C=CC(C#N)NC(=O)c1ccccc1,C=CC(C#N)NC(=[OH+])c1ccccc1,209.2
ethyl,CCC(C#N)NC(=O)c1ccccc1,CCC(C#N)NC(=[OH+])c1ccccc1,209.9
isopropyl,CC(C)C(C#N)NC(=O)c1ccccc1,CC(C)C(C#N)NC(=[OH+])c1ccccc1,210.1
acetyl,CC(=O)C(C#N)NC(=O)c1ccccc1,CC(=O)C(C#N)NC(=[OH+])c1ccccc1,210.4
methoxycarbonyl,COC(=O)C(C#N)NC(=O)c1ccccc1,COC(=O)C(C#N)NC(=[OH+])c1ccccc1,210.6
tert-butyl,CC(C)(C)C(C#N)NC(=O)c1ccccc1,CC(C)(C)C(C#N)NC(=[OH+])c1ccccc1,211.2
phenyl,N#CC(NC(=O)c1ccccc1)c1ccccc1,N#CC(NC(=[OH+])c1ccccc1)c1ccccc1,211.3
cyclopropyl,N#CC(NC(=O)c1ccccc1)C1CC1,N#CC(NC(=[OH+])c1ccccc1)C1CC1,211.4
acetoxy,CC(=O)OC(C#N)NC(=O)c1ccccc1,CC(=O)OC(C#N)NC(=[OH+])c1ccccc1,211.5
amino,N#CC(N)NC(=O)c1ccccc1,N#CC(N)NC(=[OH+])c1ccccc1,212.5
hydroxymethyl,N#CC(CO)NC(=O)c1ccccc1,N#CC(CO)NC(=[OH+])c1ccccc1,212.8
carbamoyl,N#CC(NC(=O)c1ccccc1)C(N)=O,N#CC(NC(=[OH+])c1ccccc1)C(N)=O,214.5
acetamido,CC(=O)NC(C#N)NC(=O)c1ccccc1,CC(=O)NC(C#N)NC(=[OH+])c1ccccc1,218.3
dimethylamino,CN(C)C(C#N)NC(=O)c1ccccc1,CN(C)C(C#N)NC(=[OH+])c1ccccc1,218.8